**Calculated acidities of C#CC(O)(CC(F)F)OC (gas phase, 298.15 K, from a machine-learned potential, ±0.5 kcal/mol)**

ion formed: atom, deprotonation enthalpy (kcal/mol)
C#CC([O-])(CC(F)F)OC: O, 347.2
[C-]#CC(O)(CC(F)F)OC: C, 359.6